## Proton affinities of O=CN1CCN(Cl)CC1 (computed, gas phase, 298.15 K, ±2 kJ/mol)

ion formed	atom	proton affinity (kJ/mol)
[OH+]=CN1CCN(Cl)CC1	O	876.5
O=CN1CC[NH+](Cl)CC1	N	855.5